Calculated conformers of N#Cc1ccc(CSC(=O)CC=O)cc1 (gas phase, atoms numbered as in the SMILES, hydrogens last, machine-learned potential, ±0.4 kJ/mol):

conformer	shape	relative energy (kJ/mol)
1	C5-C6-C7-S8 -79°; C6-C7-S8-C9 -85°; C7-S8-C9-O10 -2°; S8-C9-C11-C12 -121°; C9-C11-C12-O13 137°	0.00
2	C5-C6-C7-S8 -97°; C6-C7-S8-C9 87°; C7-S8-C9-O10 1°; S8-C9-C11-C12 124°; C9-C11-C12-O13 -139°	0.05
3	C5-C6-C7-S8 -96°; C6-C7-S8-C9 88°; C7-S8-C9-O10 -1°; S8-C9-C11-C12 -94°; C9-C11-C12-O13 2°	3.90
4	C5-C6-C7-S8 -93°; C6-C7-S8-C9 89°; C7-S8-C9-O10 2°; S8-C9-C11-C12 175°; C9-C11-C12-O13 -132°	3.97
5	C5-C6-C7-S8 -88°; C6-C7-S8-C9 -177°; C7-S8-C9-O10 1°; S8-C9-C11-C12 -120°; C9-C11-C12-O13 136°	4.90